## Tautomeric equilibria, computed (gas phase, 298.15 K, machine-learned potential, ±0.02 eV)

{"tautomer_a": "CC(C)C=C(O)c1cnn[nH]1", "tautomer_b": "CC(C)CC(=O)c1c[nH]nn1", "delta_h_a_to_b_ev": -0.487, "delta_g_a_to_b_ev": -0.474}
{"tautomer_a": "CC(C)CC(=O)C1C=NN=N1", "tautomer_b": "CC(C)CC(=O)c1c[nH]nn1", "delta_h_a_to_b_ev": -1.194, "delta_g_a_to_b_ev": -1.183}
{"tautomer_a": "CC(C)CC(O)=C1C=NN=N1", "tautomer_b": "CC(C)CC(=O)c1c[nH]nn1", "delta_h_a_to_b_ev": -0.831, "delta_g_a_to_b_ev": -0.840}
{"tautomer_a": "CC(C)CC(=O)c1cn[nH]n1", "tautomer_b": "CC(C)CC(=O)c1c[nH]nn1", "delta_h_a_to_b_ev": 0.106, "delta_g_a_to_b_ev": 0.106}
{"tautomer_a": "C[Si](C)(C)C=C(O)CC(O)CCl", "tautomer_b": "C[Si](C)(C)CC(=O)CC(O)CCl", "delta_h_a_to_b_ev": -0.511, "delta_g_a_to_b_ev": -0.493}
{"tautomer_a": "C[Si](C)(C)CC(O)=CC(O)CCl", "tautomer_b": "C[Si](C)(C)CC(=O)CC(O)CCl", "delta_h_a_to_b_ev": -0.483, "delta_g_a_to_b_ev": -0.476}
{"tautomer_a": "CC(=O)C1CCC(=[N+]([O-])O)C1", "tautomer_b": "CC(=O)C1CCC([N+](=O)[O-])C1", "delta_h_a_to_b_ev": -0.474, "delta_g_a_to_b_ev": -0.450}
{"tautomer_a": "CC(O)=C1CCC([N+](=O)[O-])C1", "tautomer_b": "CC(=O)C1CCC([N+](=O)[O-])C1", "delta_h_a_to_b_ev": -0.420, "delta_g_a_to_b_ev": -0.429}
{"tautomer_a": "C=C(O)C1CCC([N+](=O)[O-])C1", "tautomer_b": "CC(=O)C1CCC([N+](=O)[O-])C1", "delta_h_a_to_b_ev": -0.510, "delta_g_a_to_b_ev": -0.522}
{"tautomer_a": "C=C(O)C1CCC(=[N+]([O-])O)C1", "tautomer_b": "CC(=O)C1CCC([N+](=O)[O-])C1", "delta_h_a_to_b_ev": -0.941, "delta_g_a_to_b_ev": -0.949}
{"tautomer_a": "CCS(=O)(=O)C1(OC)Cc2nsc(C(O)=NC(F)F)c21", "tautomer_b": "CCS(=O)(=O)C1(OC)Cc2nsc(C(=O)NC(F)F)c21", "delta_h_a_to_b_ev": -0.660, "delta_g_a_to_b_ev": -0.657}